Calculated enthalpies of isomers of C12H9F (isolated molecules, 298.15 K, from a machine-learned potential, ±1 kJ/mol)

| isomer | ΔH relative to the lowest isomer listed (kJ/mol) |
| --- | --- |
| C#C/C=C\C(=C)c1ccc(F)cc1 | 7.4 |
| C#C/C=C/C(=C)c1ccc(F)cc1 | 0.0 |